## Enthalpies of isomers (computed, gas phase, 298.15 K)

### C12H17ClSi (±0.2 kcal/mol)

isomer	ΔH relative to the lowest isomer listed (kcal/mol)
C[Si](C)(C)[C@H]1C[C@@H]1c1ccc(Cl)cc1	0.0
C[Si](C)(C)[C@H]1C[C@H]1c1ccc(Cl)cc1	0.9

### C12H16O (±0.6 kcal/mol)

isomer	ΔH relative to the lowest isomer listed (kcal/mol)
COC/C(C)=C/c1ccc(C)cc1	2.1
CC/C(C)=C/c1ccc(OC)cc1	0.0

### C11H21N3O2 (±0.3 kcal/mol)

isomer	ΔH relative to the lowest isomer listed (kcal/mol)
CC(=O)N[C@H]1CCCC[C@@H]2NCC[C@@]21NO	0.0
CC(=O)N[C@H]1CCCC[C@H]2NCC[C@@]21NO	0.8
CC(=O)N[C@H]1CCCC[C@H]2NCC[C@]21NO	1.6
CC(=O)N[C@H]1CCCC[C@@H]2NCC[C@]21NO	3.7